Geometry and vibrations (calculated, isolated molecules, Å, at the energy minimum):

C#CCSCC=O, C5H6OS:

13
C#CCSCC=O
C -2.7484 -0.1887 0.0439
C -1.7408 0.2883 0.5008
C -0.5030 0.8449 1.0257
S 0.5876 1.4836 -0.2791
C 0.9657 -0.0817 -1.1060
C 1.8580 -0.8518 -0.1779
O 1.4659 -1.7527 0.5252
H -3.6435 -0.6049 -0.3465
H 0.0306 0.0959 1.6100
H -0.7050 1.6997 1.6690
H 0.0479 -0.6242 -1.3237
H 1.4859 0.1841 -2.0249
H 2.8991 -0.4925 -0.1165

Vibrational wavenumbers, cm⁻¹: 49, 92, 116, 177, 265, 301, 324, 469, 492, 648, 659, 696, 734, 854, 902, 961, 1001, 1052, 1190, 1216, 1238, 1279, 1415, 1454, 1459, 1768, 2177, 2952, 3065, 3071, 3119, 3144, 3464
Zero-point energy: 250.0 kJ/mol
Entropy at 298.15 K (vibrations below 60 cm^-1 counted as 60): 376.3 J/(mol K)
Rotational constants (GHz): 2.955, 1.638, 1.274

CO[C@](O)(CF)CCF, C5H10F2O2:

19
CO[C@](O)(CF)CCF
C -2.1536 0.7573 -0.0503
O -0.8840 0.4751 0.5174
C 0.0206 -0.1845 -0.3271
O 0.3290 0.5733 -1.4685
C -0.5504 -1.4696 -0.9088
F -1.0568 -2.2658 0.1004
C 1.2450 -0.4718 0.5334
C 1.7880 0.7492 1.2297
F 2.2102 1.6877 0.2733
H -2.6429 1.4467 0.6307
H -2.7576 -0.1476 -0.1318
H -2.0502 1.2257 -1.0284
H 0.9490 1.2607 -1.2040
H 0.2375 -2.0175 -1.4219
H -1.3495 -1.2431 -1.6118
H 0.9642 -1.2012 1.2943
H 2.0162 -0.9141 -0.0977
H 1.0281 1.2340 1.8353
H 2.6574 0.5057 1.8360

Vibrational wavenumbers, cm⁻¹: 68, 96, 125, 170, 203, 211, 244, 312, 336, 394, 439, 486, 499, 588, 638, 758, 859, 920, 964, 1013, 1066, 1077, 1118, 1127, 1167, 1186, 1221, 1233, 1273, 1287, 1306, 1371, 1413, 1425, 1463, 1471, 1477, 1509, 1515, 1518, 1530, 3032, 3062, 3081, 3088, 3107, 3116, 3140, 3150, 3156, 3794
Zero-point energy: 411.5 kJ/mol
Entropy at 298.15 K (vibrations below 60 cm^-1 counted as 60): 406.0 J/(mol K)
Rotational constants (GHz): 2.342, 1.128, 0.998

CON(CN)[C@]12CC[C@H](O[C@]3(N(C)C)NCC[C@H]3NN)[C@H]1CC2, C15H32N6O2:

55
CON(CN)[C@]12CC[C@H](O[C@]3(N(C)C)NCC[C@H]3NN)[C@H]1CC2
C 2.0722 0.8949 -2.2725
O 2.7925 -0.2573 -1.8698
N 1.9457 -1.4039 -2.0727
C 2.7727 -2.3350 -2.8469
N 3.0227 -1.9139 -4.1995
C 1.6099 -1.9580 -0.7621
C 0.3749 -2.8598 -0.9028
C -0.8001 -1.9007 -0.7228
C -0.3688 -0.9278 0.3855
O -0.8937 0.3671 0.0798
C -1.5295 1.1219 1.1114
N -0.6261 1.8286 1.9871
C 0.0171 1.0250 3.0214
C 0.3821 2.5902 1.2652
N -2.4183 0.2711 1.8780
C -3.5283 -0.0504 0.9634
C -3.5348 1.0266 -0.1475
C -2.4952 2.0437 0.3199
N -3.1586 2.9746 1.2250
N -2.4596 4.1785 1.5233
C 1.1618 -0.9739 0.3419
C 1.9292 -1.8640 1.3564
C 2.7111 -2.4945 0.1817
H 1.1356 0.9896 -1.7200
H 2.7194 1.7423 -2.0527
H 1.8521 0.8620 -3.3407
H 2.2461 -3.2880 -2.8561
H 3.7353 -2.4784 -2.3487
H 3.5487 -1.0505 -4.1898
H 2.1468 -1.7271 -4.6697
H 0.3830 -3.6138 -0.1131
H 0.3441 -3.3837 -1.8566
H -1.7401 -2.4058 -0.5040
H -0.9299 -1.3114 -1.6318
H -0.7459 -1.2381 1.3604
H 0.7771 0.3439 2.6202
H 0.5109 1.7032 3.7170
H -0.7184 0.4414 3.5644
H -0.0673 3.1451 0.4465
H 0.8454 3.3002 1.9508
H 1.1694 1.9540 0.8474
H -2.7811 0.8676 2.6133
H -3.3719 -1.0400 0.5376
H -4.4570 -0.0745 1.5286
H -4.5136 1.4919 -0.2659
H -3.2427 0.6023 -1.1039
H -1.9911 2.5452 -0.5154
H -4.0443 3.2491 0.8255
H -1.7447 3.9238 2.1917
H -1.9784 4.5173 0.6923
H 1.6120 0.0093 0.2548
H 2.5144 -1.3466 2.1130
H 1.2693 -2.5769 1.8501
H 3.6496 -1.9678 0.0142
H 2.8884 -3.5689 0.1969

Vibrational wavenumbers, cm⁻¹: 21, 30, 48, 68, 87, 101, 124, 132, 138, 144, 164, 177, 191, 200, 206, 214, 218, 222, 241, 248, 277, 288, 299, 321, 346, 357, 364, 370, 384, 396, 409, 426, 459, 481, 492, 515, 536, 579, 591, 653, 683, 697, 751, 756, 767, 813, 816, 833, 849, 856, 878, 884, 904, 918, 936, 940, 948, 959, 967, 983, 1007, 1013, 1024, 1034, 1038, 1041, 1062, 1071, 1073, 1078, 1085, 1119, 1123, 1133, 1144, 1158, 1161, 1168, 1173, 1180, 1189, 1190, 1195, 1210, 1217, 1231, 1233, 1245, 1255, 1260, 1271, 1272, 1286, 1294, 1301, 1306, 1308, 1329, 1336, 1342, 1344, 1351, 1371, 1374, 1394, 1401, 1408, 1444, 1465, 1465, 1474, 1479, 1484, 1485, 1487, 1490, 1493, 1496, 1505, 1506, 1510, 1517, 1526, 1528, 1533, 1672, 1690, 2995, 2997, 3006, 3016, 3031, 3048, 3053, 3060, 3062, 3064, 3072, 3074, 3077, 3081, 3089, 3101, 3109, 3113, 3114, 3116, 3124, 3127, 3134, 3141, 3147, 3158, 3409, 3508, 3514, 3543, 3562, 3595
Zero-point energy: 1297.6 kJ/mol
Entropy at 298.15 K (vibrations below 60 cm^-1 counted as 60): 667.5 J/(mol K)
Rotational constants (GHz): 0.480, 0.154, 0.152